Computed positions (Å) and forces (eV/Å, ±0.009), a distorted molecule. Atoms in the order of the SMILES, hydrogens last

CC[C@H]1C[C@@H]1/C=C\N

Energy above the relaxed shape: 10.237 eV

C1: at (-0.955, 1.481, -1.244); force (-8.541, 13.997, 8.819)
C2: at (-1.690, 0.995, -0.117); force (6.978, -14.776, -7.353)
C3: at (-0.754, 0.036, 0.713); force (2.698, 1.507, 2.134)
C4: at (-0.961, -1.382, 1.342); force (3.239, 3.385, -0.992)
C5: at (0.065, -1.190, 0.121); force (0.716, 2.290, 8.353)
C6: at (1.508, -1.488, 0.549); force (-1.439, 11.144, -6.753)
C7: at (2.414, -0.493, -0.038); force (2.693, -14.087, 9.414)
N8: at (2.255, 0.488, -0.775); force (11.949, -0.351, -3.883)
H9: at (-0.742, 2.486, -0.617); force (2.284, -1.402, -2.710)
H10: at (-0.674, 1.016, -1.961); force (4.847, -5.893, -7.888)
H11: at (-1.925, 2.106, -1.768); force (2.262, -1.319, 0.462)
H12: at (-2.339, 1.193, 0.457); force (-8.709, 5.100, 7.123)
H13: at (-2.221, -0.027, -0.622); force (0.036, 2.163, 0.809)
H14: at (-0.201, 0.825, 1.399); force (-0.197, -2.114, -0.956)
H15: at (-0.705, -1.561, 2.404); force (0.443, 0.135, -1.103)
H16: at (-1.823, -1.757, 1.055); force (-4.102, -2.017, -1.089)
H17: at (-0.193, -1.421, -0.786); force (-1.926, -1.731, -4.930)
H18: at (1.546, -2.348, 0.949); force (1.916, -5.841, 3.096)
H19: at (3.507, -0.988, 0.424); force (-2.279, 2.541, -2.101)
H20: at (1.514, 0.865, -0.743); force (-12.905, 6.628, 0.075)
H21: at (3.044, 1.097, -0.713); force (0.035, 0.639, -0.525)